**Bond dissociation enthalpy by substituent, computed (gas phase, 298.15 K, from a machine-learned potential, ±2 kJ/mol)**

| substituent | molecule | product | bond dissociation enthalpy (kJ/mol) |
| --- | --- | --- | --- |
| benzyl | CC(C)CC(=O)N(C)CCc1ccccc1 | CC(C)[CH]C(=O)N(C)CCc1ccccc1 + [H] | 396 |
| vinyl | C=CCN(C)C(=O)CC(C)C | C=CCN(C)C(=O)[CH]C(C)C + [H] | 400 |
| H | CC(C)CC(=O)N(C)C | CC(C)[CH]C(=O)N(C)C + [H] | 397 |
| tert-butyl | CC(C)CC(=O)N(C)CC(C)(C)C | CC(C)[CH]C(=O)N(C)CC(C)(C)C + [H] | 396 |
| cyclopropyl | CC(C)CC(=O)N(C)CC1CC1 | CC(C)[CH]C(=O)N(C)CC1CC1 + [H] | 396 |
| cyano | CC(C)CC(=O)N(C)CC#N | CC(C)[CH]C(=O)N(C)CC#N + [H] | 397 |
| ethynyl | C#CCN(C)C(=O)CC(C)C | C#CCN(C)C(=O)[CH]C(C)C + [H] | 397 |
| carboxymethyl | CC(C)CC(=O)N(C)CCC(=O)O | CC(C)[CH]C(=O)N(C)CCC(=O)O + [H] | 399 |

| substituent | molecule | product | bond dissociation enthalpy (kJ/mol) |
| --- | --- | --- | --- |
| aminomethyl | C=Cc1cc(CN)[nH]n1 | C=Cc1[c]c(CN)[nH]n1 + [H] | 503 |
| phenyl | C=Cc1cc(-c2ccccc2)[nH]n1 | C=Cc1[c]c(-c2ccccc2)[nH]n1 + [H] | 503 |
| acetamido | C=Cc1cc(NC(C)=O)[nH]n1 | C=Cc1[c]c(NC(C)=O)[nH]n1 + [H] | 504 |
| nitro | C=Cc1cc([N+](=O)[O-])[nH]n1 | C=Cc1[c]c([N+](=O)[O-])[nH]n1 + [H] | 511 |
| isopropenyl | C=Cc1cc(C(=C)C)[nH]n1 | C=Cc1[c]c(C(=C)C)[nH]n1 + [H] | 502 |
| trifluoromethyl | C=Cc1cc(C(F)(F)F)[nH]n1 | C=Cc1[c]c(C(F)(F)F)[nH]n1 + [H] | 507 |
| bromo | C=Cc1cc(Br)[nH]n1 | C=Cc1[c]c(Br)[nH]n1 + [H] | 508 |
| cyclopropyl | C=Cc1cc(C2CC2)[nH]n1 | C=Cc1[c]c(C2CC2)[nH]n1 + [H] | 502 |

| substituent | molecule | product | bond dissociation enthalpy (kJ/mol) |
| --- | --- | --- | --- |
| dimethylamino | CN(C)COC(=O)CC(=O)O | [CH2]N(C)C + [O]C(=O)CC(=O)O | 370 |
| carboxy | O=C(O)COC(=O)CC(=O)O | [CH2]C(=O)O + [O]C(=O)CC(=O)O | 355 |
| formyl | O=CCOC(=O)CC(=O)O | [CH2]C=O + [O]C(=O)CC(=O)O | 343 |
| mercapto | O=C(O)CC(=O)OCS | [O]C(=O)CC(=O)O + [CH2]S | 355 |
| methoxy | COCOC(=O)CC(=O)O | [CH2]OC + [O]C(=O)CC(=O)O | 384 |
| carbamoyl | NC(=O)COC(=O)CC(=O)O | [CH2]C(N)=O + [O]C(=O)CC(=O)O | 375 |
| nitro | O=C(O)CC(=O)OC[N+](=O)[O-] | [O]C(=O)CC(=O)O + [CH2][N+](=O)[O-] | 372 |
| aminomethyl | NCCOC(=O)CC(=O)O | [CH2]CN + [O]C(=O)CC(=O)O | 394 |